# Geometry (calculated, gas phase, Å, at the energy minimum)

29
C12H14O3
C -2.0292 1.4432 -2.1803
O 1.2195 -2.7929 2.8891
H -1.2415 0.0449 0.3072
C 0.7217 0.7688 0.7886
H -0.0711 -4.1032 1.9262
H 0.5401 -4.5682 3.5284
C -0.3079 -0.1690 0.8085
H 2.9296 -0.9475 2.7438
C 1.8864 0.4748 1.5122
C 0.6212 2.0582 0.0879
C 2.0287 -0.7185 2.1931
C -0.5154 1.2945 -2.0565
H 1.2540 1.3591 -3.3986
H 2.6939 1.1952 1.5302
C 0.1541 1.4498 -3.4026
C -0.1843 -1.3746 1.4974
H -1.0100 -2.0688 1.4950
O -0.4373 1.6695 -4.4353
C 0.9915 -1.6545 2.1866
H -0.2770 0.2845 -1.7109
O -2.5988 0.4602 -3.0176
H -2.2901 0.6547 -3.9074
H -0.7222 -3.3253 3.3909
H -2.4853 1.3246 -1.1988
H 0.0824 3.3295 -1.4638
H 1.0586 2.9021 0.6105
C 0.0802 2.3023 -1.1141
C 0.1723 -3.7440 2.9273
H -2.2642 2.4504 -2.5370

Structure: COc1ccc(/C=C\[C@H](C=O)CO)cc1

23
C8H12NOP
H 0.6141 -2.6435 0.6794
H 2.4835 1.7011 -0.8719
H -1.6527 -2.4586 1.8159
H -1.8936 -0.8748 1.0969
O 2.2840 1.4866 2.0242
C 0.7733 -0.5718 0.8271
H 0.6227 2.6065 2.1890
H 1.6829 1.8058 -2.4401
C 1.1147 1.6952 1.8085
C 1.6521 1.3213 -1.4649
H 1.8505 -0.6345 0.7439
H -1.1473 0.9933 -2.5889
H -2.0612 0.6658 -1.1229
N -2.4896 -2.9695 -1.1602
C 0.0772 -1.7113 0.7987
P 0.0633 1.7617 -0.6628
H -0.7033 -0.3931 -1.5798
C -2.0248 -2.4729 -0.2255
C -1.0647 0.6351 -1.5629
C -1.4153 -1.8407 0.9481
H 1.7668 0.2462 -1.6007
C 0.2373 0.8083 0.9637
H -0.7700 0.8441 1.3853

Structure: CP(C)[C@H](C=O)/C=C\CC#N

25
C8H13O3P
H 0.3668 3.8899 3.8150
P 0.1891 -1.7794 -1.9222
H 0.3787 -0.0927 -3.6283
C 0.5412 2.6285 2.4505
C 0.3087 -2.8349 0.5444
C 0.6139 -1.5100 -0.0990
O 1.6985 2.4240 2.7009
H 1.8030 -0.0929 -2.5897
C -0.0786 -0.3651 0.5502
H 1.6990 -1.3733 -0.1075
C 0.4670 0.8414 0.7088
C 0.7158 -0.1590 -2.5941
H 0.2993 0.6734 -2.0261
H 1.0334 -3.6383 0.3267
H -1.8965 -0.5367 -1.4940
H -1.0858 -0.5555 0.9025
H -2.0796 -2.2832 -1.2237
C -0.2516 1.9892 1.3401
H 1.4858 1.0256 0.3873
H -2.0248 -1.6505 -2.8695
H -0.4446 2.7833 0.6123
O -0.2113 3.5094 3.1419
O -0.6778 -3.0554 1.2062
C -1.6267 -1.5260 -1.8632
H -1.2230 1.6881 1.7307

Structure: CP(C)[C@H](C=O)/C=C/CC(=O)O

24
C7H14NOP
H 1.5238 0.6095 -0.1560
H -0.0659 2.5163 -2.7024
H -1.2106 1.1287 1.1458
C 0.5201 -2.1637 -0.1846
P 1.1021 -1.2461 1.2901
H 1.2389 -2.0592 -0.9966
H 2.4626 1.3874 1.8950
C -0.5740 0.8563 0.3138
C -1.0967 0.8434 -0.9181
H -0.3065 -0.7290 3.1991
H 0.4598 -3.2201 0.0763
H -2.1439 1.1111 -1.0219
H -0.8320 -0.2979 -2.7029
C -0.3621 -1.4416 2.3767
H 0.6602 0.2972 -2.0245
N -0.4028 1.6771 -3.1574
C 1.3626 1.3735 1.8059
H -1.2990 -1.2983 1.8391
H -1.3553 1.8726 -3.4376
O 0.6721 1.9623 2.6031
C -0.3803 0.5628 -2.2067
H -0.3420 -2.4465 2.7969
H -0.4604 -1.8203 -0.5164
C 0.8293 0.5243 0.6834

Structure: CP(C)[C@H](C=O)/C=C\CN

30
C12H15O2P
O -1.2882 -0.2507 0.1227
H -0.8682 0.3309 2.0772
P 1.3279 2.0911 -1.6046
H 2.3346 2.0904 0.6411
C 2.4551 2.6659 -0.2767
C -0.9420 -4.3250 0.8254
H -0.8663 -5.3893 0.9925
C -0.3355 2.3212 -0.7383
C -0.6256 3.7890 -0.8852
H 0.5438 -1.4088 1.7275
H -2.5998 -4.4861 -0.5321
H 2.5269 0.0145 -1.7620
H -1.0297 1.7687 -1.3765
H 1.4104 -0.0390 -0.3821
C -1.1429 -1.5857 0.4040
C -0.0677 -3.4535 1.4597
C -0.8121 0.6467 1.0440
H 0.6981 -3.8376 2.1185
H -2.7743 -2.0356 -0.8983
O -0.5338 4.5946 0.0106
H 3.4814 2.5652 -0.6284
C -0.3966 1.8556 0.6719
C -2.0208 -2.4496 -0.2440
C -0.1561 -2.0789 1.2501
C -1.9152 -3.8161 -0.0316
H 2.2706 3.7191 -0.0669
C 1.5274 0.2806 -1.4178
H -0.8873 4.1100 -1.9078
H -0.1158 2.5545 1.4459
H 0.8016 -0.2419 -2.0391

Structure: CP(C)[C@H](C=O)/C=C\Oc1ccccc1

21
C6H10NO3P
O 0.8998 -0.1872 -2.9472
H 1.4753 1.2659 1.5549
C 1.0986 -0.0111 -0.1441
H 1.3455 -0.9797 -0.5578
C -1.5788 -1.3851 -0.7065
H -0.0332 1.5953 -2.9856
C 1.6108 0.3329 1.0333
C 0.3817 0.7565 -2.4027
O 2.9318 -0.1525 2.8160
H -0.9644 -1.8036 0.0900
P -1.6525 0.4465 -0.6656
H -1.1907 -1.7133 -1.6705
H -2.7725 0.3821 1.4559
N 2.4727 -0.5829 1.7639
H -1.0264 0.2005 1.7050
H -2.5946 -1.7650 -0.6064
C 0.1813 0.8590 -0.9125
C -1.7907 0.7316 1.1374
O 2.6830 -1.6963 1.3082
H -1.7302 1.7980 1.3505
H 0.2536 1.9082 -0.6164

Structure: CP(C)[C@H](C=O)/C=C/[N+](=O)[O-]